Isomers of C13H25N3O3, computed (isolated molecules, 298.15 K, ±0.3 kcal/mol):

| isomer | ΔH relative to the lowest isomer listed (kcal/mol) |
| --- | --- |
| C[C@@H]1CC[C@@H](OC(=O)[C@H]2CC[C@@](N)(NO)NC2)CC1 | 7.1 |
| C[C@@H]1CC[C@H](OC(=O)[C@H]2CC[C@@](N)(NO)NC2)CC1 | 6.0 |
| C[C@@H]1CC[C@@H](OC(=O)[C@H]2CC[C@](N)(NO)NC2)CC1 | 0.9 |
| C[C@@H]1CC[C@H](OC(=O)[C@H]2CC[C@](N)(NO)NC2)CC1 | 0.0 |